Calculated forces (eV/Å, ±0.009) and positions (Å), distorted molecules. Atoms in the order of the SMILES, hydrogens last

CN(C)/C=N\OC(=O)CCO:

Energy above the relaxed shape: 0.486 eV

| atom | Fx (eV/Å) | Fy (eV/Å) | Fz (eV/Å) | x (Å) | y (Å) | z (Å) |
| --- | --- | --- | --- | --- | --- | --- |
| C1 | -0.799 | -2.651 | -1.702 | 1.143 | -1.907 | -1.445 |
| N2 | -1.012 | 0.560 | 1.316 | -0.127 | -2.312 | -0.897 |
| C3 | 1.413 | 0.810 | 0.350 | -0.807 | -3.441 | -1.554 |
| C4 | -1.668 | -1.968 | -1.188 | -0.888 | -1.490 | -0.093 |
| N5 | 0.723 | 0.211 | 0.148 | -0.778 | -0.333 | 0.432 |
| O6 | -0.125 | 0.079 | 0.320 | 0.527 | 0.191 | 0.130 |
| C7 | -1.882 | 0.540 | -0.147 | 0.704 | 1.422 | 0.650 |
| O8 | 1.289 | 0.416 | 0.003 | 1.731 | 1.977 | 0.424 |
| C9 | 2.758 | 1.046 | -1.109 | -0.496 | 2.087 | 1.376 |
| C10 | 1.553 | -0.982 | -0.058 | -0.055 | 3.475 | 1.875 |
| O11 | -1.443 | -0.181 | 1.445 | 0.324 | 4.364 | 0.810 |
| H12 | -0.071 | 0.570 | -0.028 | 1.610 | -2.853 | -1.789 |
| H13 | 1.293 | 1.207 | 1.579 | 1.765 | -1.512 | -0.736 |
| H14 | 0.166 | 0.594 | -0.484 | 1.000 | -1.273 | -2.295 |
| H15 | -0.225 | 0.069 | -0.799 | -1.031 | -3.182 | -2.566 |
| H16 | 0.094 | -0.078 | 0.006 | -0.154 | -4.307 | -1.544 |
| H17 | -0.935 | -0.192 | 0.568 | -1.698 | -3.680 | -1.041 |
| H18 | 1.031 | 0.340 | 0.036 | -1.914 | -1.905 | 0.075 |
| H19 | -0.943 | -0.078 | -0.597 | -1.290 | 2.167 | 0.683 |
| H20 | -0.908 | -0.942 | 1.567 | -0.721 | 1.430 | 2.147 |
| H21 | -0.866 | 0.717 | 0.339 | -0.845 | 3.900 | 2.433 |
| H22 | -0.677 | 0.366 | -0.803 | 0.794 | 3.308 | 2.604 |
| H23 | 1.234 | -0.454 | -0.762 | 1.088 | 3.943 | 0.469 |

CS(=O)(=O)CC(=N)OCBr:

Energy above the relaxed shape: 1.398 eV

| atom | Fx (eV/Å) | Fy (eV/Å) | Fz (eV/Å) | x (Å) | y (Å) | z (Å) |
| --- | --- | --- | --- | --- | --- | --- |
| C1 | -2.878 | 1.912 | 2.505 | 1.760 | 0.448 | 1.109 |
| S2 | -4.839 | 7.924 | -1.006 | 0.839 | -1.052 | 1.509 |
| O3 | 0.015 | -0.404 | -0.743 | -0.117 | -0.664 | 2.519 |
| O4 | 5.489 | -6.713 | 1.437 | 1.711 | -2.026 | 1.775 |
| C5 | -1.663 | 0.221 | 2.056 | -0.007 | -1.425 | -0.036 |
| C6 | -0.906 | -0.859 | 3.757 | -0.932 | -0.279 | -0.486 |
| N7 | 1.983 | 0.371 | -5.029 | -1.844 | 0.326 | 0.229 |
| O8 | -0.063 | 1.558 | -1.712 | -0.569 | 0.030 | -1.697 |
| C9 | -2.671 | -2.554 | -3.585 | -1.179 | 1.222 | -2.176 |
| Br10 | 1.615 | 2.687 | 1.065 | -0.432 | 2.732 | -1.581 |
| H11 | -0.350 | -0.887 | -1.704 | 2.181 | 0.838 | 2.111 |
| H12 | 1.461 | -0.290 | -1.161 | 2.441 | 0.282 | 0.345 |
| H13 | 1.253 | -1.277 | 0.336 | 0.976 | 1.240 | 0.799 |
| H14 | 0.135 | 0.241 | -0.579 | -0.574 | -2.309 | 0.311 |
| H15 | 0.584 | -0.300 | -0.880 | 0.744 | -1.671 | -0.736 |
| H16 | -0.154 | -1.480 | 3.176 | -1.932 | -0.099 | 1.073 |
| H17 | 0.059 | 0.095 | 2.296 | -1.121 | 1.164 | -3.343 |
| H18 | 0.928 | -0.246 | -0.231 | -2.254 | 1.249 | -1.876 |

CO[C@@](O)(C=O)CS(C)(=O)=O:

Energy above the relaxed shape: 0.152 eV

| atom | Fx (eV/Å) | Fy (eV/Å) | Fz (eV/Å) | x (Å) | y (Å) | z (Å) |
| --- | --- | --- | --- | --- | --- | --- |
| C1 | 1.228 | 3.030 | 1.545 | 1.436 | -0.895 | -1.788 |
| O2 | 0.012 | 0.053 | 0.062 | 0.373 | -0.432 | -0.960 |
| C3 | -0.039 | -0.003 | 0.001 | 0.728 | 0.621 | -0.095 |
| O4 | -0.024 | -0.043 | 0.033 | 1.765 | 0.292 | 0.766 |
| C5 | -0.010 | 0.000 | -0.008 | 1.249 | 1.822 | -0.902 |
| O6 | 0.000 | -0.002 | -0.002 | 0.521 | 2.546 | -1.527 |
| C7 | 0.020 | 0.017 | 0.006 | -0.553 | 1.025 | 0.626 |
| S8 | 0.031 | -0.044 | -0.028 | -1.261 | -0.246 | 1.653 |
| C9 | 0.010 | 0.031 | 0.020 | -2.134 | -1.319 | 0.563 |
| O10 | -0.028 | 0.021 | -0.009 | -0.167 | -0.989 | 2.234 |
| O11 | -0.015 | 0.010 | 0.019 | -2.213 | 0.388 | 2.511 |
| H12 | 0.031 | 0.057 | 0.027 | 2.321 | -1.117 | -1.196 |
| H13 | 0.032 | 0.041 | 0.043 | 1.679 | -0.159 | -2.558 |
| H14 | -1.274 | -3.174 | -1.672 | 1.107 | -1.728 | -2.228 |
| H15 | 0.023 | 0.036 | -0.034 | 1.403 | -0.318 | 1.431 |
| H16 | 0.009 | -0.002 | 0.006 | 2.341 | 1.968 | -0.861 |
| H17 | -0.005 | -0.003 | 0.001 | -1.304 | 1.359 | -0.087 |
| H18 | 0.000 | -0.005 | -0.004 | -0.347 | 1.834 | 1.327 |
| H19 | -0.009 | -0.014 | 0.008 | -2.547 | -2.096 | 1.201 |
| H20 | 0.009 | -0.006 | -0.012 | -1.437 | -1.725 | -0.162 |
| H21 | -0.001 | -0.001 | -0.002 | -2.931 | -0.756 | 0.086 |

C=NC(=O)CN:

Energy above the relaxed shape: 0.498 eV

| atom | Fx (eV/Å) | Fy (eV/Å) | Fz (eV/Å) | x (Å) | y (Å) | z (Å) |
| --- | --- | --- | --- | --- | --- | --- |
| C1 | 0.021 | 0.003 | -0.001 | 2.110 | 1.209 | -0.061 |
| N2 | -0.014 | 0.032 | 0.011 | 1.454 | 0.264 | 0.477 |
| C3 | 0.039 | -0.218 | 0.208 | 0.346 | -0.221 | -0.262 |
| O4 | -0.038 | 0.002 | -0.058 | 0.416 | -0.529 | -1.426 |
| C5 | 0.382 | -2.456 | 1.644 | -0.890 | -0.406 | 0.577 |
| N6 | 0.291 | -0.056 | 0.195 | -2.052 | -0.579 | -0.269 |
| H7 | -0.009 | -0.002 | -0.002 | 2.988 | 1.592 | 0.445 |
| H8 | -0.004 | 0.011 | -0.011 | 1.826 | 1.646 | -1.018 |
| H9 | -0.002 | -0.211 | 0.164 | -0.996 | 0.466 | 1.225 |
| H10 | -0.637 | 2.862 | -2.181 | -0.620 | -1.424 | 1.369 |
| H11 | -0.040 | 0.041 | 0.015 | -2.760 | -1.128 | 0.192 |
| H12 | 0.010 | -0.007 | 0.018 | -1.776 | -1.060 | -1.116 |

C=C(C)CC[C@@H](Cl)CN:

Energy above the relaxed shape: 4.429 eV

| atom | Fx (eV/Å) | Fy (eV/Å) | Fz (eV/Å) | x (Å) | y (Å) | z (Å) |
| --- | --- | --- | --- | --- | --- | --- |
| C1 | 8.626 | -1.538 | 1.607 | -0.514 | -0.227 | -2.676 |
| C2 | -12.417 | -0.123 | -3.178 | -0.254 | 0.711 | -1.780 |
| C3 | 3.129 | 1.096 | -2.230 | -1.746 | 1.463 | -1.435 |
| C4 | 8.507 | 2.652 | 3.706 | 0.696 | 1.136 | -0.982 |
| C5 | 0.444 | 0.946 | 3.099 | 0.605 | 0.820 | 0.516 |
| C6 | 7.432 | 4.053 | 5.315 | 0.454 | -0.700 | 0.809 |
| Cl7 | -0.556 | -0.417 | -0.211 | 2.017 | -1.448 | 0.302 |
| C8 | 0.147 | 0.603 | -2.868 | 0.291 | -0.912 | 2.371 |
| N9 | -1.803 | -3.344 | -2.476 | 0.126 | -2.252 | 2.807 |
| H10 | -2.000 | 0.937 | -0.059 | 0.527 | -0.828 | -2.823 |
| H11 | -3.351 | -0.408 | -1.635 | -1.145 | -0.637 | -3.334 |
| H12 | 0.092 | -0.207 | -0.347 | -1.591 | 2.551 | -1.530 |
| H13 | -0.764 | -0.974 | 1.846 | -2.040 | 1.406 | -0.443 |
| H14 | -0.298 | -0.318 | 0.197 | -2.473 | 1.182 | -2.182 |
| H15 | -0.564 | -0.569 | -0.360 | 0.870 | 2.241 | -0.997 |
| H16 | -0.816 | 0.107 | 0.862 | 1.695 | 0.768 | -1.396 |
| H17 | 1.524 | -0.865 | -1.372 | -0.309 | 1.344 | 1.054 |
| H18 | -2.314 | -1.247 | -2.025 | 1.563 | 1.274 | 1.167 |
| H19 | -5.959 | -3.241 | -4.219 | -0.295 | -0.966 | 0.313 |
| H20 | 0.746 | 0.928 | 0.358 | 1.168 | -0.564 | 2.853 |
| H21 | -0.361 | -0.521 | 1.240 | -0.540 | -0.212 | 2.475 |
| H22 | -2.669 | 1.624 | 0.274 | 1.043 | -2.835 | 2.581 |
| H23 | 3.227 | 0.825 | 2.479 | -0.738 | -2.664 | 2.127 |

CN(/C=C/S(C)(=O)=O)CCCO:

Energy above the relaxed shape: 0.148 eV

| atom | Fx (eV/Å) | Fy (eV/Å) | Fz (eV/Å) | x (Å) | y (Å) | z (Å) |
| --- | --- | --- | --- | --- | --- | --- |
| C1 | 0.039 | 3.433 | -0.208 | -2.442 | -0.393 | 1.402 |
| N2 | 0.054 | 0.052 | -0.066 | -1.129 | 0.065 | 1.001 |
| C3 | 0.017 | -0.003 | 0.044 | -0.908 | 0.458 | -0.270 |
| C4 | -0.004 | 0.012 | -0.027 | 0.280 | 0.784 | -0.831 |
| S5 | 0.031 | -0.031 | 0.024 | 0.341 | 1.060 | -2.527 |
| C6 | -0.028 | 0.030 | -0.002 | 0.786 | 2.761 | -2.716 |
| O7 | -0.004 | 0.002 | -0.009 | -0.976 | 0.900 | -3.082 |
| O8 | -0.018 | 0.016 | 0.001 | 1.438 | 0.291 | -3.054 |
| C9 | 0.005 | 0.004 | -0.001 | -0.044 | -0.134 | 1.944 |
| C10 | -0.011 | -0.012 | -0.006 | 0.447 | -1.578 | 2.016 |
| C11 | -0.004 | 0.004 | 0.010 | 1.044 | -2.086 | 0.720 |
| O12 | 0.007 | -0.006 | -0.033 | 2.228 | -1.344 | 0.458 |
| H13 | 0.003 | 0.080 | 0.002 | -3.179 | -0.073 | 0.671 |
| H14 | -0.105 | -3.654 | 0.265 | -2.484 | -1.394 | 1.476 |
| H15 | -0.013 | 0.086 | -0.016 | -2.703 | 0.034 | 2.371 |
| H16 | -0.011 | 0.004 | -0.005 | -1.788 | 0.502 | -0.899 |
| H17 | 0.008 | 0.000 | 0.003 | 1.237 | 0.696 | -0.342 |
| H18 | 0.017 | -0.017 | -0.007 | -0.005 | 3.381 | -2.305 |
| H19 | 0.006 | 0.000 | 0.004 | 0.897 | 2.933 | -3.784 |
| H20 | -0.001 | -0.005 | -0.005 | 1.729 | 2.937 | -2.204 |
| H21 | 0.001 | -0.008 | 0.000 | 0.777 | 0.526 | 1.673 |
| H22 | 0.001 | 0.004 | -0.001 | -0.402 | 0.175 | 2.928 |
| H23 | 0.005 | 0.002 | 0.012 | 1.202 | -1.647 | 2.801 |
| H24 | 0.007 | 0.002 | -0.003 | -0.376 | -2.236 | 2.306 |
| H25 | 0.003 | 0.006 | -0.007 | 0.328 | -1.969 | -0.097 |
| H26 | -0.002 | -0.008 | -0.002 | 1.278 | -3.149 | 0.818 |
| H27 | -0.004 | 0.006 | 0.030 | 2.428 | -1.414 | -0.478 |

NC(=O)C[C@@H](O)CC(=O)OO:

Energy above the relaxed shape: 6.100 eV

| atom | Fx (eV/Å) | Fy (eV/Å) | Fz (eV/Å) | x (Å) | y (Å) | z (Å) |
| --- | --- | --- | --- | --- | --- | --- |
| N1 | -2.540 | 0.212 | 0.238 | -0.514 | -1.165 | 2.095 |
| C2 | -0.005 | 4.626 | 6.427 | -0.003 | -1.799 | 0.837 |
| O3 | -0.036 | -1.774 | -2.237 | -0.350 | -2.913 | 0.663 |
| C4 | -1.108 | -2.039 | -0.689 | 1.170 | -0.867 | 0.369 |
| C5 | -0.386 | -2.547 | -0.321 | 0.809 | -0.387 | -1.000 |
| O6 | 6.116 | 13.474 | -8.545 | 0.762 | -1.676 | -1.742 |
| C7 | -0.856 | -6.248 | -7.809 | -0.587 | 0.349 | -1.035 |
| C8 | 0.252 | 8.542 | 11.712 | -0.555 | 1.559 | -0.547 |
| O9 | 0.257 | 0.492 | -7.629 | -0.601 | 1.683 | 0.961 |
| O10 | -0.779 | -0.454 | 1.280 | -0.367 | 2.680 | -1.249 |
| O11 | 0.604 | -2.735 | 1.115 | -0.519 | 3.902 | -0.353 |
| H12 | 3.313 | 1.710 | -1.324 | -1.466 | -1.664 | 2.482 |
| H13 | -0.319 | -3.299 | -1.474 | -0.438 | -0.083 | 2.363 |
| H14 | 0.371 | 0.925 | 0.091 | 1.974 | -1.613 | 0.283 |
| H15 | 0.193 | 0.063 | 0.837 | 1.316 | -0.038 | 1.022 |
| H16 | -0.606 | -0.765 | -0.333 | 1.594 | 0.298 | -1.384 |
| H17 | -6.014 | -10.532 | 7.913 | 0.435 | -2.286 | -1.334 |
| H18 | 0.182 | -1.417 | 2.499 | -0.725 | 0.644 | -2.240 |
| H19 | 1.664 | 0.908 | -0.046 | -1.509 | -0.278 | -0.761 |
| H20 | -0.303 | 0.858 | -1.704 | -0.464 | 3.335 | 0.566 |

O/N=C(\CCCl)c1ccco1:

Energy above the relaxed shape: 0.149 eV

| atom | Fx (eV/Å) | Fy (eV/Å) | Fz (eV/Å) | x (Å) | y (Å) | z (Å) |
| --- | --- | --- | --- | --- | --- | --- |
| O1 | -0.029 | 0.027 | 0.013 | 0.808 | -2.844 | -0.338 |
| N2 | -0.001 | -0.008 | 0.004 | 1.200 | -1.512 | -0.511 |
| C3 | 0.010 | -0.008 | -0.013 | 0.401 | -0.710 | 0.096 |
| C4 | -0.001 | 0.051 | 0.080 | -0.807 | -1.142 | 0.878 |
| C5 | -0.634 | 2.532 | 2.476 | -1.994 | -1.290 | -0.059 |
| Cl6 | -0.018 | 0.001 | 0.022 | -3.442 | -1.815 | 0.843 |
| C7 | 0.015 | 0.050 | -0.013 | 0.700 | 0.708 | -0.048 |
| C8 | -0.026 | -0.001 | 0.011 | 1.703 | 1.402 | -0.655 |
| C9 | -0.011 | -0.036 | 0.012 | 1.408 | 2.784 | -0.458 |
| C10 | 0.011 | -0.013 | -0.006 | 0.251 | 2.827 | 0.249 |
| O11 | -0.009 | 0.003 | 0.009 | -0.197 | 1.572 | 0.509 |
| H12 | 0.025 | -0.016 | -0.017 | 1.493 | -3.319 | -0.814 |
| H13 | 0.012 | -0.012 | -0.008 | -1.036 | -0.402 | 1.641 |
| H14 | -0.006 | 0.007 | -0.005 | -0.602 | -2.096 | 1.356 |
| H15 | -0.003 | 0.057 | 0.050 | -2.245 | -0.346 | -0.534 |
| H16 | 0.644 | -2.646 | -2.604 | -1.817 | -1.982 | -0.757 |
| H17 | 0.010 | 0.000 | -0.004 | 2.538 | 0.968 | -1.173 |
| H18 | 0.010 | 0.015 | -0.007 | 1.979 | 3.630 | -0.794 |
| H19 | 0.000 | -0.002 | 0.000 | -0.354 | 3.629 | 0.629 |